**Computed isomers of C14H18N2OS (gas phase, 298.15 K, machine-learned potential, ±0.3 kcal/mol)**

| isomer | relative enthalpy (kcal/mol) |
| --- | --- |
| C[C@H](/C=C\c1ccccc1)N1CSC[C@H]1C(N)=O | 3.5 |
| C[C@H](/C=C\c1ccccc1)N1CSC[C@@H]1C(N)=O | 1.9 |
| C[C@H](/C=C/c1ccccc1)N1CSC[C@@H]1C(N)=O | 0.1 |
| C[C@H](/C=C/c1ccccc1)N1CSC[C@H]1C(N)=O | 0.0 |